**Geometry and vibrations (computed, gas phase, Å, at the energy minimum)**

C/C=C/C=N\C(F)(F)F, C5H6F3N:

15
C/C=C/C=N\C(F)(F)F C5H6F3N
F 2.601 -2.635 -1.508
N 2.076 -0.530 -0.940
C 1.273 0.347 -0.463
H -0.252 2.227 0.480
H -0.532 -0.790 0.082
F 0.557 -2.036 -1.774
H -2.786 1.869 0.521
C -0.076 0.189 0.061
H 1.660 1.363 -0.447
H -2.120 1.571 2.114
C 1.641 -1.875 -0.998
C -0.742 1.259 0.518
H -2.522 0.205 1.062
C -2.119 1.215 1.083
F 1.341 -2.379 0.210

Harmonic vibrations (cm^-1): 52, 112, 115, 173, 210, 242, 347, 348, 467, 497, 530, 606, 645, 742, 813, 848, 953, 977, 1007, 1070, 1106, 1175, 1189, 1229, 1270, 1315, 1344, 1417, 1432, 1488, 1495, 1674, 1707, 3039, 3102, 3120, 3131, 3148, 3208
Zero-point energy: 283 kJ/mol
Entropy at 298.15 K (vibrations below 60 cm^-1 counted as 60): 391.5 J/(mol K)
Rotational constants (GHz): 3.986, 0.802, 0.760

C/C=C\C=N/C(F)(F)F, C5H6F3N:

15
C/C=C\C=N/C(F)(F)F C5H6F3N
H 0.659 -0.977 -3.065
H 0.105 1.312 -2.153
C 0.344 0.458 -1.529
C 1.178 -0.591 -2.187
H 2.111 -0.152 -2.541
C -0.143 0.473 -0.277
H -0.734 1.320 0.037
F -2.270 0.516 1.743
H 1.419 -1.427 -1.540
H 0.694 -1.432 0.345
F -0.495 1.495 2.493
C 0.086 -0.600 0.681
C -1.135 0.317 2.433
F -1.486 -0.001 3.672
N -0.331 -0.712 1.888

Harmonic vibrations (cm^-1): 41, 80, 121, 141, 227, 261, 344, 374, 491, 501, 557, 620, 640, 746, 768, 844, 942, 974, 1011, 1040, 1068, 1174, 1192, 1219, 1268, 1300, 1391, 1432, 1467, 1489, 1497, 1663, 1701, 3047, 3104, 3145, 3159, 3170, 3221
Zero-point energy: 284 kJ/mol
Entropy at 298.15 K (vibrations below 60 cm^-1 counted as 60): 393.2 J/(mol K)
Rotational constants (GHz): 4.313, 0.798, 0.767

CO/C=C/N(C)CC(C)=O, C7H13NO2:

23
CO/C=C/N(C)CC(C)=O C7H13NO2
H -0.221 1.918 -2.499
H 1.389 1.758 -1.794
H -1.423 -1.644 -2.229
H 1.791 0.361 -0.008
H -0.439 -2.067 -0.845
O -3.015 -0.957 0.368
N -0.094 0.620 -0.871
C 0.310 -0.073 1.437
H -1.792 1.223 0.274
C -1.466 -1.912 -1.174
C 0.737 0.309 0.224
H 2.792 0.637 2.033
C -2.077 -0.793 -0.379
H -0.733 -0.137 1.707
C 2.488 -0.387 2.262
C -1.510 0.605 -0.589
C 0.328 1.828 -1.564
O 1.097 -0.463 2.478
H 2.795 -1.043 1.445
H -2.050 -2.816 -1.031
H 0.163 2.733 -0.966
H -2.028 1.008 -1.463
H 2.959 -0.709 3.185

Harmonic vibrations (cm^-1): 61, 63, 96, 126, 138, 187, 197, 251, 278, 286, 305, 362, 402, 470, 489, 528, 560, 619, 798, 812, 890, 937, 948, 991, 1019, 1075, 1101, 1152, 1171, 1183, 1206, 1242, 1261, 1279, 1326, 1360, 1368, 1395, 1401, 1459, 1465, 1475, 1478, 1487, 1496, 1502, 1518, 1519, 1708, 1774, 2979, 2984, 3010, 3050, 3063, 3072, 3084, 3122, 3128, 3157, 3167, 3203, 3222
Zero-point energy: 517 kJ/mol
Entropy at 298.15 K (vibrations below 60 cm^-1 counted as 60): 445.1 J/(mol K)
Rotational constants (GHz): 1.654, 0.874, 0.670